Reaction thermochemistry, calculated (isolated molecules, 298.15 K, ±1.7 to 4 kJ/mol)

reaction	reaction enthalpy (kJ/mol)
CBC1CC1 + hydrogen, [H][H] ⇌ CBCCC	-132
NC(=O)N1CCN(C(N)=O)CC1 + chlorine, ClCl ⇌ NC(=O)N1CCN(C(N)=O)C(Cl)C1 + hydrogen chloride, Cl	-138
N#CCOC(=O)C(N)CO + water, O ⇌ NC(=O)COC(=O)C(N)CO	-108
CSC1=CCCC1P(C)C + hydrogen chloride, Cl ⇌ CSC1C(Cl)CCC1P(C)C	-56
C=COC(=O)CC(N)=O + water, O ⇌ C=COC(=O)CC(=O)O + ammonia, N	17
CC(=O)Oc1ccc(-c2ccccc2)[nH]1 + chlorine, ClCl ⇌ CC(=O)Oc1ccc(-c2ccccc2Cl)[nH]1 + hydrogen chloride, Cl	-118